# Calculated geometry (isolated molecules, Å, at the energy minimum)

## C#CC[C@@H](N)C(=O)NCCC#N, C8H11N3O

23
C#CC[C@@H](N)C(=O)NCCC#N
C -0.8104 -0.8634 1.9993
H 0.9618 -1.4578 2.9596
C -1.9444 -1.0412 1.6293
H 0.7586 0.2914 2.7878
H -1.5835 2.5245 -2.1944
C -1.2084 1.7176 -1.5660
C 0.6075 -0.6682 2.2964
H 0.8097 -0.6404 -1.4379
N 0.7667 0.3160 -1.1252
H 1.8490 -2.6513 0.5622
H 0.2945 -2.2433 0.2861
H 0.8412 2.2624 -1.8287
O 0.9783 1.6464 0.6907
H -2.9470 -1.1833 1.3073
C 1.4180 -0.6974 0.9888
N -2.7572 -0.3795 -1.8036
C 1.0376 0.5395 0.1754
H -1.2245 2.0535 -0.5300
C -2.0908 0.5598 -1.6987
H 0.2833 1.0488 -2.9905
C 0.2332 1.3682 -1.9525
H 2.4744 -0.5851 1.2355
N 1.2525 -1.9173 0.2090

Rotational constants (GHz): 1.207, 0.776, 0.616

## C#CC[C@@H](N)C(=O)NCOC(F)(F)F, C7H9F3N2O2

23
C#CC[C@@H](N)C(=O)NCOC(F)(F)F
N -0.3699 -0.6869 0.2092
H 1.7823 3.0525 -1.0853
C -0.9613 -1.9464 -0.0527
F -0.1525 -2.4274 2.5104
O -0.1290 -3.0512 0.3695
H 1.2447 2.1900 1.5602
H -1.9275 -2.0279 0.4370
F 0.5791 -4.3711 1.9233
N 0.5652 1.6434 1.0515
C 1.0980 2.2432 -1.3415
H 1.4437 1.7786 -2.2635
H -0.3760 -0.2774 1.1302
H -1.0528 -2.0700 -1.1247
C 0.4271 -0.0809 -0.7126
C 1.1149 1.1939 -0.2197
H -2.3572 3.5846 -1.7339
C -0.3049 -3.4362 1.6355
C -1.3717 3.2068 -1.6189
O 0.6088 -0.5074 -1.8356
H 2.1529 0.9001 -0.0523
H -0.2388 2.2391 0.8864
C -0.2459 2.7845 -1.5298
F -1.5292 -3.9341 1.8572

Rotational constants (GHz): 1.621, 0.290, 0.285

## C#CCCNC(=O)[C@@H](N)B(O)O, C6H11BN2O3

23
C#CCCNC(=O)[C@@H](N)B(O)O
N -1.1532 1.6573 2.4427
B -0.2852 -0.6556 2.7487
C 0.6360 -0.3942 -5.0297
O -1.2300 -0.7424 3.7050
H 0.5114 -0.6561 -6.0506
H 0.5129 1.2434 -2.2688
H 0.6311 -1.7561 -1.7443
H -0.6873 2.4656 2.8288
H 1.9944 0.2926 -2.2037
O 0.5754 -1.6868 2.4938
C 0.2238 -0.7623 -1.5724
H -0.8358 -0.7752 -1.8227
H 0.8523 1.0740 2.0162
N 0.3780 -0.4463 -0.1671
C -0.1708 0.6968 1.9160
O -1.1970 1.1730 -0.2051
H 0.9039 -1.0619 0.4301
H -1.7008 1.9872 1.6520
C 0.9357 0.2578 -2.4632
H 0.4102 -2.4429 3.0612
C -0.3882 0.5012 0.4170
H -1.7010 0.1091 3.6919
C 0.7844 -0.0781 -3.8760

Rotational constants (GHz): 2.167, 0.394, 0.350